Calculated positions (Å), relaxed molecules. Atoms in the order of the SMILES, hydrogens last

Positions:
C1 0.646 1.523 -2.488
C2 0.151 1.421 -1.394
C3 -0.438 1.260 -0.063
C4 0.271 0.190 0.738
C5 0.942 0.509 1.821
O6 1.539 0.787 2.782
C7 0.205 -1.239 0.278
N8 -1.182 -1.701 0.294
H9 1.080 1.624 -3.452
H10 -0.413 2.214 0.463
H11 -1.484 0.972 -0.170
H12 0.556 -1.284 -0.756
H13 0.886 -1.849 0.880
H14 -1.494 -1.837 1.246
H15 -1.264 -2.591 -0.180

Bonds of each atom but hydrogen, with their lengths:
C1: C2 1.205, H9 1.062
C2: C1 1.205, C3 1.464
C3: C2 1.464, C4 1.513, H10 1.090, H11 1.090
C4: C3 1.513, C5 1.313, C7 1.503
C5: C4 1.313, O6 1.165
O6: C5 1.165
C7: C4 1.503, N8 1.462, H12 1.093, H13 1.095
N8: C7 1.462, H14 1.011, H15 1.012

Double bonds: C4=C5, C5=O6
Triple bond: C1#C2

SMILES: C#CCC(=C=O)CN

---

Positions:
C1 -1.700 -1.621 -1.292
C2 -1.353 -0.342 -1.458
C3 -0.680 0.494 -0.452
N4 -0.460 1.715 -0.751
C5 -0.316 -0.158 0.873
S6 0.727 0.827 1.954
C7 2.289 0.654 1.073
H8 -2.206 -2.162 -2.078
H9 -1.501 -2.162 -0.378
H10 -1.575 0.176 -2.382
H11 -0.004 2.178 0.040
H12 0.171 -1.117 0.694
H13 -1.230 -0.366 1.432
H14 2.584 -0.393 1.025
H15 2.220 1.067 0.068
H16 3.035 1.208 1.636

Bonds of each atom but hydrogen, with their lengths:
C1: C2 1.336, H8 1.080, H9 1.081
C2: C1 1.336, C3 1.471, H10 1.082
C3: C2 1.471, N4 1.276, C5 1.521
N4: C3 1.276, H11 1.024
C5: C3 1.521, S6 1.796, H12 1.090, H13 1.091
S6: C5 1.796, C7 1.802
C7: S6 1.802, H14 1.089, H15 1.089, H16 1.086

Double bonds: C1=C2, C3=N4

SMILES: C=CC(=N)CSC

---

Positions:
F1 3.066 0.913 1.337
C2 2.120 1.788 1.792
C3 1.161 1.280 2.799
C4 0.703 1.553 1.368
C5 0.380 0.414 0.498
C6 -0.633 0.423 -0.377
C7 -0.987 -0.685 -1.232
C8 -1.967 -0.836 -2.168
C9 -1.830 -2.160 -2.689
C10 -0.781 -2.712 -2.032
O11 -0.254 -1.830 -1.141
H12 2.504 2.795 1.847
H13 0.830 1.940 3.587
H14 1.264 0.239 3.066
H15 0.106 2.443 1.214
H16 1.001 -0.469 0.586
H17 -1.259 1.301 -0.479
H18 -2.691 -0.091 -2.447
H19 -2.427 -2.634 -3.447
H20 -0.303 -3.673 -2.080

Bonds of each atom but hydrogen, with their lengths:
F1: C2 1.367
C2: F1 1.367, C3 1.480, C4 1.498, H12 1.079
C3: C2 1.480, C4 1.527, H13 1.080, H14 1.080
C4: C2 1.498, C3 1.527, C5 1.469, H15 1.083
C5: C4 1.469, C6 1.339, H16 1.083
C6: C5 1.339, C7 1.444, H17 1.083
C7: C6 1.444, C8 1.364, O11 1.363
C8: C7 1.364, C9 1.429, H18 1.076
C9: C8 1.429, C10 1.355, H19 1.075
C10: C9 1.355, O11 1.360, H20 1.074
O11: C7 1.363, C10 1.360

Double bond: C5=C6
Aromatic bonds: C7:C8, C7:O11, C8:C9, C9:C10, C10:O11

SMILES: F[C@@H]1C[C@@H]1/C=C/c1ccco1

---

Positions:
O1 -0.036 -2.690 -0.539
S2 0.404 -1.534 0.138
O3 0.742 -1.507 1.507
O4 1.641 -0.926 -0.620
O5 -0.719 -0.452 -0.139
C6 -0.605 0.760 0.537
C7 -0.809 1.866 -0.159
F8 -0.794 3.054 0.449
H9 1.592 -1.187 -1.548
H10 -0.400 0.713 1.594
H11 -1.017 1.905 -1.217

Bonds of each atom but hydrogen, with their lengths:
O1: S2 1.410
S2: O1 1.410, O3 1.410, O4 1.573, O5 1.584
O3: S2 1.410
O4: S2 1.573, H9 0.965
O5: S2 1.584, C6 1.392
C6: O5 1.392, C7 1.323, H10 1.078
C7: C6 1.323, F8 1.335, H11 1.079
F8: C7 1.335

Double bonds: O1=S2, S2=O3, C6=C7

SMILES: O=S(=O)(O)O/C=C/F

---

Positions:
O1 -2.388 0.589 0.047
N2 -1.591 -0.085 0.633
C3 -0.395 -0.394 -0.257
C4 0.371 0.865 -0.605
O5 0.689 1.641 0.518
N6 0.407 -1.380 0.523
O7 -0.087 -2.483 0.654
O8 1.475 -1.015 0.998
H9 -0.765 -0.924 -1.131
H10 -0.282 1.464 -1.236
H11 1.255 0.590 -1.186
H12 1.316 1.134 1.042

Bonds of each atom but hydrogen, with their lengths:
O1: N2 1.197
N2: O1 1.197, C3 1.522
C3: N2 1.522, C4 1.514, N6 1.491, H9 1.087
C4: C3 1.514, O5 1.402, H10 1.088, H11 1.093
O5: C4 1.402, H12 0.962
N6: C3 1.491, O7 1.216, O8 1.225
O7: N6 1.216
O8: N6 1.225

Double bonds: O1=N2, N6=O7

SMILES: O=N[C@@H](CO)[N+](=O)[O-]

---

Positions:
C1 4.407 0.025 0.214
C2 3.150 0.420 0.033
C3 2.053 -0.495 -0.402
C4 0.837 -0.420 0.478
O5 0.654 0.404 1.344
C6 -0.237 -1.491 0.252
O7 0.054 -2.573 -0.197
C8 -1.635 -1.104 0.669
C9 -2.086 0.068 -0.163
O10 -1.471 0.496 -1.110
O11 -3.248 0.560 0.263
C12 -3.741 1.670 -0.503
H13 4.701 -1.006 0.056
H14 5.174 0.719 0.524
H15 2.877 1.453 0.208
H16 2.380 -1.534 -0.457
H17 1.696 -0.239 -1.406
H18 -1.653 -0.818 1.719
H19 -2.306 -1.947 0.516
H20 -3.902 1.370 -1.535
H21 -4.674 1.953 -0.032
H22 -3.028 2.489 -0.473

Bonds of each atom but hydrogen, with their lengths:
C1: C2 1.330, H13 1.084, H14 1.080
C2: C1 1.330, C3 1.493, H15 1.083
C3: C2 1.493, C4 1.503, H16 1.091, H17 1.096
C4: C3 1.503, O5 1.209, C6 1.533
O5: C4 1.209
C6: C4 1.533, O7 1.207, C8 1.509
O7: C6 1.207
C8: C6 1.509, C9 1.506, H18 1.088, H19 1.088
C9: C8 1.506, O10 1.208, O11 1.332
O10: C9 1.208
O11: C9 1.332, C12 1.436
C12: O11 1.436, H20 1.087, H21 1.083, H22 1.086

Double bonds: C1=C2, C4=O5, C6=O7, C9=O10

SMILES: C=CCC(=O)C(=O)CC(=O)OC